**Bonds broken and formed, calculated (isolated molecules, 298.15 K, bond dissociation enthalpies in kJ/mol, from a machine-learned potential, ±2 kJ/mol)**

C=CC(OC(=O)Cc1ccco1)P(C)C + [H][H] (hydrogen) → O=CCc1ccco1 + C=CC(O)P(C)C; broken C-O in C=CC(OC(=O)Cc1ccco1)P(C)C 382.9, H-H in [H][H] (hydrogen) 435.4; formed C-H in O=CCc1ccco1 376.9, O-H in C=CC(O)P(C)C 400.1; ΔH 818.3 - 777.0 = 41.3 kJ/mol

C=CC(OC(C)=O)C(=C)C + O (water) → CO (methanol) + C=CC(C=C)OC(C)=O; broken C-C in C=CC(OC(C)=O)C(=C)C 423.9, O-H in O (water) 496.4; formed C-O in CO (methanol) 384.1, C-H in C=CC(C=C)OC(C)=O 458.7; ΔH 920.3 - 842.8 = 77.5 kJ/mol

C=CC(OC(C)=O)C(C)(C)C + Cl (hydrogen chloride) → CC(=O)OCl + C=CCC(C)(C)C; broken O-C in C=CC(OC(C)=O)C(C)(C)C 314.9, Cl-H in Cl (hydrogen chloride) 431.1; formed O-Cl in CC(=O)OCl 196.7, C-H in C=CCC(C)(C)C 358.4; ΔH 746.0 - 555.1 = 190.9 kJ/mol

C=CC(OC(C)=O)OC(F)(F)F + F (hydrogen fluoride) → C=CC(F)OC(C)=O + OC(F)(F)F; broken C-O in C=CC(OC(C)=O)OC(F)(F)F 352.4, F-H in F (hydrogen fluoride) 570.3; formed C-F in C=CC(F)OC(C)=O 423.6, O-H in OC(F)(F)F 500.1; ΔH 922.7 - 923.7 = -1.0 kJ/mol

C=CC(OC(C)=O)SC + [H][H] (hydrogen) → C=CCOC(C)=O + CS (methanethiol); broken C-S in C=CC(OC(C)=O)SC 237.3, H-H in [H][H] (hydrogen) 435.4; formed C-H in C=CCOC(C)=O 348.0, S-H in CS (methanethiol) 360.3; ΔH 672.7 - 708.3 = -35.6 kJ/mol

C=CC(OC(C)=O)[N+](=O)[O-] + Cl (hydrogen chloride) → C=CC(Cl)[N+](=O)[O-] + CC(=O)O (acetic acid); broken C-O in C=CC(OC(C)=O)[N+](=O)[O-] 303.3, Cl-H in Cl (hydrogen chloride) 431.1; formed C-Cl in C=CC(Cl)[N+](=O)[O-] 264.2, O-H in CC(=O)O (acetic acid) 457.3; ΔH 734.4 - 721.5 = 12.9 kJ/mol